Electron affinities of radicals (computed, isolated molecules, 298.15 K, ±0.02 eV)

radical: anion, electron affinity (eV)
[CH2]S(=O)(=O)C(C)(C)CCl: [CH2-]S(=O)(=O)C(C)(C)CCl, 2.632
CC(C)(CF)C([NH])=O: CC(C)(CF)C([NH-])=O, 3.084
CC(C)(CCl)C([NH])=O: CC(C)(CCl)C([NH-])=O, 3.217
CC(C)(CF)C([O])=O: CC(C)(CF)C(=O)[O-], 3.705
CC(C)(CCl)C([O])=O: CC(C)(CCl)C(=O)[O-], 3.788